Distorted molecules, computed positions (Å) and forces (meV/Å, ±9). Atoms in the order of the SMILES, hydrogens last

# C=C[C@H](S/C=C\c1ccccc1)N(C)C

Energy above the relaxed shape: 7903 meV

32
positions, forces
C 0.888 4.047 0.320 4005 4808 2370
C 0.032 3.192 0.375 -4616 -6179 -4486
C -0.422 2.363 -0.863 -3387 241 1958
S -0.963 0.551 -0.161 428 820 -688
C 0.480 0.140 0.695 2934 4016 1357
C 0.875 -0.886 1.422 -12554 -3572 -6481
C -0.113 -2.268 1.557 2615 6653 -2840
C 0.206 -3.009 2.642 979 -2398 526
C -0.468 -4.197 2.695 15 -3765 2628
C -1.444 -4.638 1.764 -923 -242 218
C -1.848 -3.767 0.731 7423 3644 5169
C -1.096 -2.434 0.577 2042 -12577 13566
N 0.241 2.434 -2.034 6474 -473 1260
C 1.621 1.705 -1.987 -5086 -1783 8031
C -0.451 2.113 -3.158 1011 -3493 -3008
H 1.235 4.605 1.125 358 823 1445
H 1.321 4.199 -0.529 2696 1347 -5018
H -0.371 2.923 1.220 -2588 -1481 4291
H -1.437 2.656 -1.253 288 -16 1569
H 1.242 1.111 0.931 -2074 -2374 -1116
H 1.598 -0.946 1.940 9691 -317 6617
H 1.164 -2.989 3.231 -1348 891 -550
H -0.154 -4.962 3.598 -947 1845 -2453
H -1.904 -5.669 1.955 583 1741 -554
H -2.526 -3.812 0.078 -5416 -1554 -4773
H -1.310 -1.972 -0.128 -2939 8017 -11070
H 2.113 2.138 -1.038 -564 -1034 -1513
H 1.533 0.523 -1.880 -179 2450 -157
H 2.143 1.919 -2.737 4061 1894 -6332
H -0.669 1.012 -3.131 -175 479 -372
H 0.151 2.279 -4.080 -409 87 663
H -1.340 2.607 -3.224 -2401 1499 -256

# FC(F)(F)c1ccc(C[SiH3])cc1

Energy above the relaxed shape: 440 meV

21
positions, forces
F -0.005 3.308 -2.593 -20 -109 -673
C -0.168 1.996 -2.848 -1829 -51 3276
F -1.323 1.824 -3.524 647 335 -212
F 0.823 1.565 -3.543 1292 -310 -1551
C -0.253 1.248 -1.503 -1694 -1561 -2587
C 0.409 1.624 -0.412 2194 2669 1661
C 0.382 0.913 0.781 336 -124 -16
C -0.316 -0.267 0.857 -654 -741 501
C -0.352 -1.110 2.126 3138 1993 -662
Si 1.082 -2.355 2.101 -681 -131 261
C -1.023 -0.686 -0.274 113 -74 -235
C -0.985 0.046 -1.449 -678 -367 -817
H 0.999 2.568 -0.465 -481 -827 184
H 0.951 1.228 1.639 91 301 69
H -0.211 -0.426 2.978 -50 -362 -104
H -1.253 -1.570 2.217 -2611 -1428 320
H 0.923 -3.285 0.951 53 139 166
H 1.084 -3.105 3.380 -15 -76 -132
H 2.346 -1.643 2.020 321 224 -150
H -1.576 -1.615 -0.215 -77 28 -146
H -1.554 -0.325 -2.335 606 470 848

# O=Cc1ccc(OS(=O)(=O)O)o1

Energy above the relaxed shape: 830 meV

16
positions, forces
O -1.308 1.490 -3.588 -2834 1633 -1831
C -0.481 0.938 -2.985 3916 -2305 3503
C -0.605 0.433 -1.571 -1516 -13 -601
C -1.749 0.308 -0.808 207 748 -191
C -1.442 -0.335 0.376 3931 -1829 72
C -0.031 -0.700 0.185 -6005 2042 600
O 0.785 -1.338 0.960 1953 -1590 1630
S 1.248 -0.682 2.364 1735 2248 -1892
O 0.143 -0.193 3.055 -883 -198 719
O 2.234 -1.561 2.836 -108 -301 329
O 1.962 0.689 1.790 1280 -2215 -135
O 0.423 -0.218 -0.927 898 672 -1936
H 0.552 0.745 -3.335 -79 108 -504
H -2.706 0.708 -1.036 -410 261 -433
H -2.008 -0.624 1.242 -186 111 -96
H 2.870 0.405 1.426 -1900 628 766

# NC[C@H](CC1CCC1)c1ccco1

Energy above the relaxed shape: 465 meV

30
positions, forces
N 2.417 0.837 -2.443 -3044 1007 2383
C 1.905 -0.336 -1.720 -92 -90 -449
C 0.913 0.057 -0.629 120 882 -66
C 0.508 -1.130 0.235 -109 209 124
C -0.475 -0.762 1.343 2891 -448 1426
C -0.744 -1.808 2.450 749 178 492
C -0.721 -0.647 3.528 623 -724 -2362
C 0.098 0.186 2.474 -1578 -1344 -65
C -0.285 0.704 -1.222 73 1647 381
C -0.768 1.998 -1.209 2000 -312 769
C -1.910 2.001 -1.995 -1371 13 -662
C -2.101 0.722 -2.413 -1186 781 -798
O -1.114 -0.038 -1.963 412 -1957 -23
H 3.072 0.590 -3.086 2018 -763 -2261
H 1.641 1.359 -2.885 796 -568 261
H 1.437 -1.089 -2.381 59 216 182
H 2.737 -0.823 -1.227 328 -107 28
H 1.415 0.858 -0.037 -366 -608 -142
H 1.428 -1.563 0.631 -101 -96 317
H 0.056 -1.879 -0.401 -117 -308 -279
H -1.365 -0.372 0.962 -1450 625 -650
H -1.619 -2.424 2.343 -459 -154 109
H 0.123 -2.485 2.601 -364 454 -205
H -1.716 -0.273 3.610 -603 435 468
H -0.245 -0.874 4.450 127 -29 829
H 1.146 0.070 2.619 869 -221 -21
H -0.144 1.209 2.383 -205 1202 -26
H -0.273 2.854 -0.760 -192 -318 17
H -2.534 2.837 -2.210 -283 263 -118
H -2.865 0.258 -3.037 458 133 345

# C=C[C@H]1C[C@H]1/C=C\c1ccc(OC)cc1

Energy above the relaxed shape: 770 meV

31
positions, forces
C -4.042 -1.186 -0.881 -1693 -1780 1121
C -3.603 -0.073 -0.354 120 1539 1904
C -2.648 0.815 -1.045 -1285 1267 3675
C -2.753 2.304 -0.796 -393 660 235
C -1.591 1.564 -0.205 195 -183 -605
C -1.486 1.420 1.262 1115 -624 -281
C -0.428 0.913 1.936 -184 2 -1437
C 0.763 0.305 1.328 87 -758 -1188
C 2.041 0.444 1.905 -3447 2634 2997
C 3.138 -0.051 1.396 4580 -1736 -1309
C 3.104 -0.827 0.221 -1149 -129 -170
O 4.302 -1.315 -0.193 -401 -734 -818
C 4.258 -2.153 -1.382 -543 3160 -539
C 1.848 -1.068 -0.401 1190 1476 2047
C 0.694 -0.475 0.150 1736 327 1025
H -4.758 -1.816 -0.307 634 496 -601
H -3.743 -1.547 -1.824 333 -258 -1016
H -3.967 0.203 0.694 649 -210 -1618
H -2.415 0.498 -1.979 989 -702 -2630
H -2.598 2.981 -1.632 146 -225 126
H -3.510 2.703 -0.083 571 -670 -589
H -0.637 1.628 -0.723 -150 172 108
H -2.287 1.802 1.830 -842 372 600
H -0.435 0.933 2.991 -86 147 1044
H 2.078 1.062 2.846 114 -738 -1013
H 4.160 0.064 1.859 -1368 18 -437
H 5.274 -2.396 -1.569 674 -390 -196
H 3.844 -1.524 -2.250 661 -894 1084
H 3.630 -2.988 -1.263 -609 -1122 370
H 1.816 -1.649 -1.260 -334 -909 -1348
H -0.221 -0.657 -0.320 -1311 -210 -537

# CSC[C@H](CC#N)OC(C)=O

Energy above the relaxed shape: 8610 meV

22
positions, forces
C 1.774 1.139 -2.332 3668 6732 37
S 2.537 0.176 -1.214 1669 -2481 1436
C 1.138 -0.780 -0.741 3905 1887 8348
C 0.310 0.102 0.472 6723 -22525 4099
C 1.086 0.107 1.660 -8373 -3756 7101
C 0.306 0.987 2.736 15783 -19696 -21025
N -0.161 1.601 3.372 -14330 18511 19378
O -0.846 -0.614 0.653 -1352 -2661 3147
C -1.883 -0.464 -0.119 754 4719 -3368
C -3.131 -1.053 0.329 3351 -2647 5793
O -1.759 0.294 -1.109 -732 -1750 1341
H 1.208 1.955 -1.876 -17 61 233
H 1.154 0.785 -3.010 -2295 -2405 -3377
H 2.721 1.738 -2.823 -2483 -1382 611
H 0.568 -1.056 -1.450 -4266 -1468 -5228
H 1.540 -1.710 -0.249 -501 893 -226
H 0.088 0.789 0.126 -5647 21044 -9873
H 1.272 -0.909 2.267 -894 1759 -1930
H 1.931 0.453 1.599 8851 4089 -1124
H -3.884 -0.944 -0.290 -3644 1287 -2710
H -2.875 -2.139 0.254 -488 383 625
H -3.321 -0.808 1.519 317 -594 -3286

# N#Cc1ccc(COC(=O)/C=C/C2CCC2)cc1

Energy above the relaxed shape: 2522 meV

33
positions, forces
N 1.193 4.040 5.740 1158 -1319 -3515
C 1.470 3.647 4.643 -1552 1296 2590
C 1.597 3.200 3.248 -729 1911 3657
C 2.282 2.088 3.035 2750 -3569 -913
C 2.542 1.639 1.759 -732 827 -3095
C 1.992 2.404 0.619 1026 -2795 1862
C 2.113 1.897 -0.805 2670 2807 183
O 0.938 1.329 -1.266 -703 -1256 -650
C 0.810 -0.022 -1.001 4770 835 3128
O 1.705 -0.569 -0.288 -3093 823 -2356
C -0.380 -0.519 -1.557 -405 1182 -653
C -0.805 -1.719 -1.335 3717 -2667 3680
C -1.954 -2.328 -1.759 -4976 -3993 -1496
C -1.832 -3.793 -2.497 -1404 890 5449
C -3.177 -4.185 -1.773 -26 -88 -701
C -2.981 -3.127 -0.727 5879 -1412 -1210
C 1.261 3.495 0.930 -1260 2600 -1861
C 1.088 3.912 2.242 -2452 3745 -1413
H 2.724 1.578 3.865 87 -345 351
H 3.119 0.764 1.427 -283 286 913
H 3.008 1.235 -0.830 -902 160 -375
H 2.367 2.857 -1.445 -780 -2046 850
H -0.977 0.157 -2.104 -402 764 -657
H -0.133 -2.388 -0.634 -1140 1322 -1430
H -2.646 -1.746 -2.363 335 422 -240
H -1.829 -3.855 -3.479 -24 209 -4680
H -0.990 -4.360 -2.127 204 -29 432
H -4.080 -4.010 -2.356 214 419 -443
H -3.338 -5.181 -1.412 440 -669 246
H -2.332 -3.519 0.091 -493 225 -441
H -3.735 -2.628 -0.330 -3466 2372 1525
H 0.857 4.141 0.059 507 -1103 1652
H 0.508 4.888 2.457 1063 -1807 -389